Reaction enthalpies from bond strengths, computed (isolated molecules, 298.15 K, bond dissociation enthalpies in kJ/mol, machine-learned potential, ±2 kJ/mol):

O=C(O)C(=O)CCCO + Cl -> O=C(O)C(=O)C(Cl)CCO + [H][H]; broken C-H in O=C(O)C(=O)CCCO 381, Cl-H in Cl 431; formed C-Cl in O=C(O)C(=O)C(Cl)CCO 297, H-H in [H][H] 435; ΔH 812 - 732 = 80 kJ/mol

O=C(O)C(=O)CCO + C -> CC(=O)O + O=CCCO; broken C-C in O=C(O)C(=O)CCO 339, C-H in C 438; formed C-C in CC(=O)O 392, C-H in O=CCCO 377; ΔH 777 - 769 = 8 kJ/mol